Computed bonds broken and formed (isolated molecules, 298.15 K, bond dissociation enthalpies in kcal/mol, ±0.5 kcal/mol)

OB(O)c1cnco1 + CCl (chloromethane) -> Cc1ncc(B(O)O)o1 + Cl (hydrogen chloride); broken C-H in OB(O)c1cnco1 118.8, C-Cl in CCl (chloromethane) 83.6; formed C-C in Cc1ncc(B(O)O)o1 109.6, H-Cl in Cl (hydrogen chloride) 103.0; ΔH 202.4 - 212.6 = -10.2 kcal/mol

OCc1cnco1 + ClCl (chlorine) -> Cl (hydrogen chloride) + OCc1ocnc1Cl; broken H-C in OCc1cnco1 119.3, Cl-Cl in ClCl (chlorine) 57.8; formed H-Cl in Cl (hydrogen chloride) 103.0, C-Cl in OCc1ocnc1Cl 100.9; ΔH 177.1 - 203.9 = -26.8 kcal/mol

c1cc(-c2cnco2)ccn1 + BrBr (bromine) -> Brc1cnco1 + Brc1ccncc1; broken C-C in c1cc(-c2cnco2)ccn1 127.9, Br-Br in BrBr (bromine) 46.0; formed C-Br in Brc1cnco1 86.3, C-Br in Brc1ccncc1 81.0; ΔH 173.9 - 167.3 = 6.6 kcal/mol

c1ccc(-c2cnco2)cc1 + F (hydrogen fluoride) -> Fc1ccc(-c2cnco2)cc1 + [H][H] (hydrogen); broken C-H in c1ccc(-c2cnco2)cc1 113.2, F-H in F (hydrogen fluoride) 136.3; formed C-F in Fc1ccc(-c2cnco2)cc1 126.6, H-H in [H][H] (hydrogen) 104.1; ΔH 249.5 - 230.7 = 18.8 kcal/mol

c1coc(-c2cnco2)c1 + O (water) -> Oc1ccco1 (2-hydroxyfuran) + c1cocn1; broken C-C in c1coc(-c2cnco2)c1 136.0, O-H in O (water) 118.6; formed C-O in Oc1ccco1 (2-hydroxyfuran) 118.0, C-H in c1cocn1 121.5; ΔH 254.6 - 239.5 = 15.1 kcal/mol